## Deprotonation enthalpies, computed (gas phase, 298.15 K, ±2 kJ/mol)

### O=CC1CCCC1S

ion formed: atom, deprotonation enthalpy (kJ/mol)
O=CC1CCCC1[S-]: S, 1438.2
O=C[C-]1CCCC1S: C, 1480.1

### CCCC(=O)OCBr

CC[CH-]C(=O)OCBr: C, 1495.6

### CCCOC(=O)C[N+](=O)[O-]

CCCOC(=O)[CH-][N+](=O)[O-]: C, 1409.6

### O=CC1CCN(CO)C1

O=C[C-]1CCN(CO)C1: C, 1504.1
O=CC1CCN(C[O-])C1: O, 1520.6